Reaction enthalpies from bond strengths (computed, gas phase, 298.15 K, bond dissociation enthalpies in kJ/mol, ±2 kJ/mol)

C#CC=CC=C=O + chloromethane (CCl) -> CC#CC=CC=C=O + hydrogen chloride (Cl)
Broken: C-H in C#CC=CC=C=O 523.9, C-Cl in chloromethane (CCl) 349.7
Formed: C-C in CC#CC=CC=C=O 492.2, H-Cl in hydrogen chloride (Cl) 431.1
ΔH = 873.6 - 923.3 = -49.7 kJ/mol